**Enthalpies of isomers, computed (gas phase, 298.15 K, from a machine-learned potential, ±0.012 eV)**

C12H9FO:

isomer,ΔH relative to the lowest isomer listed (eV)
Fc1cccc(/C=C\c2ccco2)c1,0.174
Fc1cccc(/C=C/c2ccco2)c1,0.000

C14H24O2:

isomer,ΔH relative to the lowest isomer listed (eV)
CC[C@@H]1C[C@@H](C(=O)[C@@H]2C[C@@H]2CO)CC[C@@H]1C,0.046
CC[C@@H]1C[C@H](C(=O)[C@H]2C[C@@H]2CO)CC[C@@H]1C,0.014
CC[C@@H]1C[C@@H](C(=O)[C@@H]2C[C@H]2CO)CC[C@@H]1C,0.009
CC[C@@H]1C[C@@H](C(=O)[C@H]2C[C@H]2CO)CC[C@H]1C,0.000

C7H11NO4:

isomer,ΔH relative to the lowest isomer listed (eV)
CO/C(O)=C\C(=O)CNC(C)=O,0.606
CO/C(O)=C/C(=O)CNC(C)=O,0.000

C15H20O4S:

isomer,ΔH relative to the lowest isomer listed (eV)
COC(=O)[C@@H]1CCCC[C@@H]1S(=O)(=O)c1ccccc1C,0.037
COC(=O)[C@@H]1CCCC[C@H]1S(=O)(=O)c1ccccc1C,0.000

C5H7NO5:

isomer,ΔH relative to the lowest isomer listed (eV)
CC(=O)O/C=C(/O)C[N+](=O)[O-],0.073
CC(=O)O/C=C(\O)C[N+](=O)[O-],0.000

C11H14F6O3:

isomer,ΔH relative to the lowest isomer listed (eV)
C[C@@H](C(F)F)[C@H]1CC[C@H](F)[C@@](OC(F)(F)F)(C(=O)O)C1,0.072
C[C@@H](C(F)F)[C@@H]1CC[C@@H](F)[C@](OC(F)(F)F)(C(=O)O)C1,0.035
C[C@@H](C(F)F)[C@H]1CC[C@@H](F)[C@](OC(F)(F)F)(C(=O)O)C1,0.033
C[C@@H](C(F)F)[C@@H]1CC[C@H](F)[C@](OC(F)(F)F)(C(=O)O)C1,0.000

C4H6ClNO3:

isomer,ΔH relative to the lowest isomer listed (eV)
O=[N+]([O-])OC/C=C/CCl,5.661
O=CCC[C@@H](Cl)[N+](=O)[O-],4.131
O=CC[C@@H](CCl)[N+](=O)[O-],4.029
CC(=O)C[C@@H](Cl)[N+](=O)[O-],3.886
CO/C=N/OC(=O)CCl,3.153
CC(=O)O[C@@H](CCl)N=O,3.140
O=N[C@@H](CCCl)C(=O)O,2.952
NCC(=O)OC(=O)CCl,0.997
NC(=O)COC(=O)CCl,0.548
NC(=O)CC(=O)OCCl,0.387
O=C(O)CNC(=O)CCl,0.188
NC(=O)C[C@@H](Cl)C(=O)O,0.000

C7H15N:

isomer,ΔH relative to the lowest isomer listed (eV)
NCCCCC1CC1,1.322
CC/C=C/N(C)CC,1.184
C=CN(C)CC(C)C,1.129
CC(C)(C)[C@@H]1C[C@H]1N,1.058
C=CCC[C@@H](N)CC,0.928
C=CC[C@@H](N)CCC,0.890
CC/N=C/CC(C)C,0.714
CC(C)N1CCCC1,0.631
NCCC1CCCC1,0.425
CC[C@@H]1CCCNC1,0.368
C[C@@H]1CCC[C@H](C)N1,0.103
C[C@@H]1CCCC[C@H]1N,0.000